Relaxed molecules, calculated positions (Å). Atoms in the order of the SMILES, hydrogens last

{"atoms": ["C", "O", "C", "C", "C", "C", "P", "C", "C", "C", "H", "H", "H", "H", "H", "H", "H", "H", "H", "H", "H", "H", "H", "H", "H", "H", "H"],
 "positions": [[-0.242, 1.138, -2.587], [-0.887, 0.151, -1.819], [-1.493, 0.673, -0.645], [-2.376, -0.426, -0.08], [-1.371, -1.37, 0.574], [-0.346, -0.423, 1.236], [1.315, -1.221, 1.373], [1.925, -1.121, -0.357], [2.279, 0.162, 2.107], [-0.464, 0.918, 0.467], [0.147, 0.65, -3.478], [-0.945, 1.923, -2.886], [0.589, 1.604, -2.05], [-2.049, 1.581, -0.903], [-2.985, -0.891, -0.853], [-3.037, 0.006, 0.675], [-0.893, -1.974, -0.199], [-1.821, -2.05, 1.295], [-0.651, -0.259, 2.274], [1.319, -1.753, -1.004], [1.916, -0.106, -0.755], [2.949, -1.496, -0.378], [1.932, 0.348, 3.123], [2.194, 1.084, 1.529], [3.33, -0.122, 2.159], [-0.821, 1.707, 1.131], [0.482, 1.263, 0.052]]}

Bonds of each atom but hydrogen, with their lengths:
C1: O2 1.407, H11 1.088, H12 1.095, H13 1.094
O2: C1 1.407, C3 1.421
C3: O2 1.421, C4 1.519, C10 1.535, H14 1.096
C4: C3 1.519, C5 1.526, H15 1.088, H16 1.093
C5: C4 1.526, C6 1.545, H17 1.091, H18 1.088
C6: C5 1.545, P7 1.848, C10 1.550, H19 1.094
P7: C6 1.848, C8 1.837, C9 1.839
C8: P7 1.837, H20 1.089, H21 1.090, H22 1.091
C9: P7 1.839, H23 1.090, H24 1.092, H25 1.090
C10: C3 1.535, C6 1.550, H26 1.091, H27 1.089

C6 [C@@H]: H19, P7, C10 clockwise seen from C5

SMILES: CO[C@H]1CC[C@@H](P(C)C)C1

---

{"atoms": ["S", "C", "C", "C", "C", "O", "C", "C", "C", "C", "C", "C", "H", "H", "H", "H", "H", "H", "H", "H", "H", "H"],
 "positions": [[2.64, 4.428, 0.687], [1.006, 4.365, 0.044], [0.285, 3.234, -0.018], [0.714, 1.942, 0.467], [-0.046, 0.852, 0.323], [0.323, -0.341, 0.871], [-0.189, -1.482, 0.302], [-0.522, -1.568, -1.044], [-1.017, -2.77, -1.544], [-1.164, -3.873, -0.714], [-0.808, -3.776, 0.629], [-0.322, -2.583, 1.142], [2.686, 5.756, 0.819], [0.611, 5.29, -0.347], [-0.696, 3.296, -0.474], [1.667, 1.851, 0.975], [-1.006, 0.862, -0.178], [-0.377, -0.721, -1.699], [-1.276, -2.84, -2.59], [-1.546, -4.804, -1.109], [-0.915, -4.631, 1.281], [-0.047, -2.484, 2.181]]}

Bonds of each atom but hydrogen, with their lengths:
S1: C2 1.757, H13 1.335
C2: S1 1.757, C3 1.343, H14 1.079
C3: C2 1.343, C4 1.445, H15 1.084
C4: C3 1.445, C5 1.337, H16 1.084
C5: C4 1.337, O6 1.364, H17 1.083
O6: C5 1.364, C7 1.374
C7: O6 1.374, C8 1.389, C12 1.391
C8: C7 1.389, C9 1.393, H18 1.080
C9: C8 1.393, C10 1.388, H19 1.080
C10: C9 1.388, C11 1.393, H20 1.081
C11: C10 1.393, C12 1.387, H21 1.081
C12: C7 1.391, C11 1.387, H22 1.079

Double bonds: C2=C3, C4=C5
Aromatic bonds: C7:C8, C7:C12, C8:C9, C9:C10, C10:C11, C11:C12

C2=C3 Z: S1 and C4 on the same side
C4=C5 E: C3 and O6 on opposite sides

SMILES: S/C=C\C=C\Oc1ccccc1